# Reaction enthalpies from bond strengths, calculated (isolated molecules, 298.15 K, bond dissociation enthalpies in kcal/mol, ±0.6 kcal/mol)

O=[N+]([O-])c1ccc(N2CCN=N2)cc1 + hydrogen chloride (Cl) → O=[N+]([O-])c1ccc(Cl)cc1 + C1CNN=N1
Broken: C-N in O=[N+]([O-])c1ccc(N2CCN=N2)cc1 95.3, Cl-H in hydrogen chloride (Cl) 103.0
Formed: C-Cl in O=[N+]([O-])c1ccc(Cl)cc1 96.7, N-H in C1CNN=N1 92.1
ΔH = 198.3 - 188.8 = 9.5 kcal/mol